Relaxed molecules, calculated positions (Å). Atoms in no particular order

atom  x (Å)   y (Å)   z (Å)
C1    0.159   -1.741  0.997
H2    -1.300  0.500   -3.009
H3    -1.074  -0.775  -0.924
C4    -0.330  0.429   -2.536
H5    -2.101  2.196   2.076
C6    2.011   0.944   -2.485
C7    -1.516  1.361   2.439
H8    0.664   1.610   -4.026
C9    -0.207  -0.296  -1.351
C10   -1.820  0.014   1.945
H11   -0.508  1.573   2.768
H12   -2.627  -0.096  1.230
C13   1.039   -0.395  -0.737
H14   -0.171  -2.567  0.375
H15   2.878   1.422   -2.921
H16   0.516   -2.179  3.366
O17   1.267   -1.069  0.427
H18   3.106   0.132   -0.816
O19   -2.231  0.425   3.247
C20   0.091   -1.776  2.467
C21   2.149   0.227   -1.309
C22   -0.766  -0.991  1.881
C23   0.768   1.052   -3.108

Bonds of each atom but hydrogen, with their lengths:
C1: H14 1.085, O17 1.416, C20 1.472, C22 1.483
C4: H2 1.082, C9 1.395, C23 1.386
C6: H15 1.082, C21 1.384, C23 1.395
C7: H5 1.082, C10 1.467, H11 1.081, O19 1.428
C9: H3 1.079, C4 1.395, C13 1.393
C10: C7 1.467, H12 1.084, O19 1.426, C22 1.458
C13: C9 1.393, O17 1.364, C21 1.395
O17: C1 1.416, C13 1.364
O19: C7 1.428, C10 1.426
C20: C1 1.472, H16 1.073, C22 1.302
C21: C6 1.384, C13 1.395, H18 1.081
C22: C1 1.483, C10 1.458, C20 1.302
C23: C4 1.386, C6 1.395, H8 1.079

Double bond: C20=C22
Aromatic bonds: C4:C9, C4:C23, C6:C21, C6:C23, C9:C13, C13:C21

SMILES: C1=C([C@@H]2CO2)[C@H]1Oc1ccccc1

Atoms in the order of the SMILES: C20, C22, C10, C7, O19, C1, O17, C13, C21, C6, C23, C4, C9

atom  x (Å)   y (Å)   z (Å)
H1    -2.315  0.370   0.734
H2    -0.568  -0.835  2.421
H3    1.750   0.603   -0.341
C4    -1.243  0.263   0.567
C5    -0.107  2.667   0.610
C6    1.743   -0.147  -1.127
C7    -0.609  1.572   0.589
N8    -0.629  -0.755  1.419
S9    0.151   -0.193  -1.973
C10   -0.926  -0.693  -0.645
H11   -1.833  -1.082  -1.104
H12   0.341   3.630   0.624
H13   2.472   0.124   -1.887
H14   1.989   -1.129  -0.728
O15   0.142   -2.743  0.418
C16   -0.356  -1.652  0.423

Bonds of each atom but hydrogen, with their lengths:
C4: H1 1.090, C7 1.455, N8 1.463, C10 1.576
C5: C7 1.205, H12 1.062
C6: H3 1.086, S9 1.803, H13 1.087, H14 1.088
C7: C4 1.455, C5 1.205
N8: H2 1.007, C4 1.463, C16 1.368
S9: C6 1.803, C10 1.781
C10: C4 1.576, S9 1.781, H11 1.088, C16 1.544
O15: C16 1.199
C16: N8 1.368, C10 1.544, O15 1.199

Double bond: O15=C16
Triple bond: C5#C7

SMILES: C#C[C@@H]1NC(=O)[C@@H]1SC

Atoms in the order of the SMILES: C5, C7, C4, N8, C16, O15, C10, S9, C6